Interaction energies, computed (gas phase, molecules kept rigid in the shapes that they have in contact, zero with the same shapes far apart, machine-learned potential, ±0.1 kcal/mol)

N=C(N)CCl and acetamide (CC(N)=O), N···H:

distance (Å): interaction energy (kcal/mol)
1.64: -4.8
1.84: -8.6
2.04: -9.5
2.24: -9.0
2.44: -8.0
2.74: -6.2
3.04: -4.6
3.54: -2.8
4.04: -1.7
5.04: -0.8
6.04: -0.4
8.04: -0.1

S[C@@H]1CO1 and fluoroform (FC(F)F), O···C:

2.60: -1.4
2.80: -4.0
3.00: -4.6
3.20: -4.3
3.40: -3.7
3.70: -2.8
4.00: -2.1
4.50: -1.3
5.00: -0.8
6.00: -0.4
7.00: -0.2
9.00: -0.1

O=C1C[C@@H](S)N1 and ethylene (C=C), N···C:

2.98: -1.9
3.18: -3.5
3.38: -3.8
3.58: -3.6
3.78: -3.2
4.08: -2.5
4.38: -1.8
4.88: -1.1
5.38: -0.7
6.38: -0.3
7.38: -0.1
9.38: 0.0

C=C(C)/C=N/O and formamide (NC=O), H···O:

1.36: -4.0
1.56: -13.1
1.76: -15.0
1.96: -13.9
2.16: -11.9
2.46: -8.8
2.76: -6.3
3.26: -3.6
3.76: -2.1
4.76: -0.8
5.76: -0.4
7.76: -0.1

C[C@@H](N)CC#N and dimethylamine (CNC), N···H:

1.88: -2.4
2.08: -4.9
2.28: -5.4
2.48: -5.1
2.68: -4.5
2.98: -3.4
3.28: -2.4
3.78: -1.4
4.28: -0.7
5.28: -0.2
6.28: -0.1
8.28: 0.0

C=CCCBr and ethylene oxide (C1CO1), Br···C:

3.41: -2.9
3.61: -4.6
3.81: -5.0
4.01: -4.8
4.21: -4.3
4.51: -3.5
4.81: -2.8
5.31: -1.9
5.81: -1.3
6.81: -0.6
7.81: -0.3
9.81: -0.1